Computed conformers of c1nscc1C[C@@H]1CS[C@H]2CSCC[C@@H]12 (gas phase, atoms numbered as in the SMILES, hydrogens last, machine-learned potential, ±0.4 kJ/mol)

conformer: shape | ΔE (kJ/mol)
- 1: C4-C5-C6-C7 104°; C5-C6-C7-C8 -68°; S9 on C10 axial; C7 on C15 equatorial | 0.0
- 2: C4-C5-C6-C7 73°; C5-C6-C7-C8 176°; S9 on C10 axial; C7 on C15 equatorial | 0.5
- 3: C4-C5-C6-C7 103°; C5-C6-C7-C8 -62° | 2.2
- 4: C4-C5-C6-C7 -90°; C5-C6-C7-C8 62° | 3.5
- 5: C4-C5-C6-C7 103°; C5-C6-C7-C8 -62° | 4.2